Bond dissociation enthalpies, calculated (isolated molecules, 298.15 K, some bonds left out, ±2 kJ/mol)

CC(=O)Nc1cccc(C)c1NC(C)=O:

{"bond": "C-N", "radicals_formed": "CC(=O)Nc1cccc(C)c1[NH] + C[C]=O", "bond_dissociation_enthalpy_kj_per_mol": 322.1}
{"bond": "C-N", "radicals_formed": "C[C]=O + CC(=O)Nc1c(C)cccc1[NH]", "bond_dissociation_enthalpy_kj_per_mol": 341.2}
{"bond": "C-C", "radicals_formed": "CC(=O)Nc1cccc(C)c1N[C]=O + [CH3]", "bond_dissociation_enthalpy_kj_per_mol": 371.1}
{"bond": "C-C", "radicals_formed": "[CH3] + CC(=O)Nc1c(C)cccc1N[C]=O", "bond_dissociation_enthalpy_kj_per_mol": 376.7}
{"bond": "N-H", "radicals_formed": "CC(=O)[N]c1c(C)cccc1NC(C)=O + [H]", "bond_dissociation_enthalpy_kj_per_mol": 389.8}
{"bond": "N-H", "radicals_formed": "CC(=O)[N]c1cccc(C)c1NC(C)=O + [H]", "bond_dissociation_enthalpy_kj_per_mol": 402.2}
{"bond": "C-H", "radicals_formed": "[CH2]C(=O)Nc1cccc(C)c1NC(C)=O + [H]", "bond_dissociation_enthalpy_kj_per_mol": 411.0}
{"bond": "C-H", "radicals_formed": "[CH2]C(=O)Nc1c(C)cccc1NC(C)=O + [H]", "bond_dissociation_enthalpy_kj_per_mol": 411.0}
{"bond": "C-C", "radicals_formed": "CC(=O)Nc1[c]cccc1NC(C)=O + [CH3]", "bond_dissociation_enthalpy_kj_per_mol": 436.8}
{"bond": "C-N", "radicals_formed": "CC(=O)Nc1[c]c(C)ccc1 + CC([NH])=O", "bond_dissociation_enthalpy_kj_per_mol": 467.9}
{"bond": "C-N", "radicals_formed": "CC([NH])=O + CC(=O)Nc1[c]cccc1C", "bond_dissociation_enthalpy_kj_per_mol": 468.8}
{"bond": "C-H", "radicals_formed": "CC(=O)Nc1cc[c]c(C)c1NC(C)=O + [H]", "bond_dissociation_enthalpy_kj_per_mol": 473.0}
{"bond": "C-H", "radicals_formed": "CC(=O)Nc1c[c]cc(C)c1NC(C)=O + [H]", "bond_dissociation_enthalpy_kj_per_mol": 473.7}
{"bond": "C-H", "radicals_formed": "CC(=O)Nc1[c]ccc(C)c1NC(C)=O + [H]", "bond_dissociation_enthalpy_kj_per_mol": 474.8}

NCc1cccc(C(=O)NCF)c1:

{"bond": "C-N", "radicals_formed": "[NH2] + [CH2]c1cccc(C(=O)NCF)c1", "bond_dissociation_enthalpy_kj_per_mol": 309.5}
{"bond": "C-H", "radicals_formed": "N[CH]c1cccc(C(=O)NCF)c1 + [H]", "bond_dissociation_enthalpy_kj_per_mol": 337.2}
{"bond": "C-N", "radicals_formed": "NCc1cccc([C]=O)c1 + [NH]CF", "bond_dissociation_enthalpy_kj_per_mol": 398.1}
{"bond": "C-C", "radicals_formed": "[CH2]N + O=C(NCF)c1c[c]ccc1", "bond_dissociation_enthalpy_kj_per_mol": 402.6}
{"bond": "C-H", "radicals_formed": "NCc1cccc(C(=O)N[CH]F)c1 + [H]", "bond_dissociation_enthalpy_kj_per_mol": 412.0}
{"bond": "C-N", "radicals_formed": "[NH]C(=O)c1cccc(CN)c1 + [CH2]F", "bond_dissociation_enthalpy_kj_per_mol": 416.4}
{"bond": "N-H", "radicals_formed": "[NH]Cc1cccc(C(=O)NCF)c1 + [H]", "bond_dissociation_enthalpy_kj_per_mol": 424.3}
{"bond": "C-C", "radicals_formed": "NCc1c[c]ccc1 + O=[C]NCF", "bond_dissociation_enthalpy_kj_per_mol": 427.5}
{"bond": "N-H", "radicals_formed": "NCc1cccc(C(=O)[N]CF)c1 + [H]", "bond_dissociation_enthalpy_kj_per_mol": 452.7}
{"bond": "C-F", "radicals_formed": "[CH2]NC(=O)c1cccc(CN)c1 + [F]", "bond_dissociation_enthalpy_kj_per_mol": 454.1}
{"bond": "C-H", "radicals_formed": "NCc1[c]c(C(=O)NCF)ccc1 + [H]", "bond_dissociation_enthalpy_kj_per_mol": 465.1}
{"bond": "C-H", "radicals_formed": "NCc1cc[c]c(C(=O)NCF)c1 + [H]", "bond_dissociation_enthalpy_kj_per_mol": 467.0}
{"bond": "C-H", "radicals_formed": "NCc1[c]ccc(C(=O)NCF)c1 + [H]", "bond_dissociation_enthalpy_kj_per_mol": 472.0}
{"bond": "C-H", "radicals_formed": "NCc1c[c]cc(C(=O)NCF)c1 + [H]", "bond_dissociation_enthalpy_kj_per_mol": 472.1}

OCC(Br)c1cccs1:

{"bond": "C-Br", "radicals_formed": "OC[CH]c1cccs1 + [Br]", "bond_dissociation_enthalpy_kj_per_mol": 240.7}
{"bond": "C-C", "radicals_formed": "[CH2]O + Br[CH]c1cccs1", "bond_dissociation_enthalpy_kj_per_mol": 311.1}
{"bond": "C-H", "radicals_formed": "OC[C](Br)c1cccs1 + [H]", "bond_dissociation_enthalpy_kj_per_mol": 363.2}
{"bond": "C-O", "radicals_formed": "[OH] + [CH2]C(Br)c1cccs1", "bond_dissociation_enthalpy_kj_per_mol": 392.3}
{"bond": "O-H", "radicals_formed": "[O]CC(Br)c1cccs1 + [H]", "bond_dissociation_enthalpy_kj_per_mol": 449.7}
{"bond": "C-C", "radicals_formed": "OC[CH]Br + [c]1cccs1", "bond_dissociation_enthalpy_kj_per_mol": 452.8}
{"bond": "C-H", "radicals_formed": "OCC(Br)c1c[c]cs1 + [H]", "bond_dissociation_enthalpy_kj_per_mol": 484.8}
{"bond": "C-H", "radicals_formed": "OCC(Br)c1[c]ccs1 + [H]", "bond_dissociation_enthalpy_kj_per_mol": 485.0}
{"bond": "C-H", "radicals_formed": "OCC(Br)c1cc[c]s1 + [H]", "bond_dissociation_enthalpy_kj_per_mol": 493.0}

FC(F)Nc1cnns1:

{"bond": "C-N", "radicals_formed": "F[CH]F + [NH]c1cnns1", "bond_dissociation_enthalpy_kj_per_mol": 333.8}
{"bond": "N-H", "radicals_formed": "FC(F)[N]c1cnns1 + [H]", "bond_dissociation_enthalpy_kj_per_mol": 367.9}
{"bond": "C-H", "radicals_formed": "F[C](F)Nc1cnns1 + [H]", "bond_dissociation_enthalpy_kj_per_mol": 422.6}
{"bond": "C-N", "radicals_formed": "[NH]C(F)F + [c]1cnns1", "bond_dissociation_enthalpy_kj_per_mol": 444.5}
{"bond": "C-H", "radicals_formed": "FC(F)Nc1[c]nns1 + [H]", "bond_dissociation_enthalpy_kj_per_mol": 488.6}
{"bond": "C-F", "radicals_formed": "[F] + F[CH]Nc1cnns1", "bond_dissociation_enthalpy_kj_per_mol": 496.6}

COCC(N)C(=O)NCc1ccc(F)cc1:

{"bond": "C-C", "radicals_formed": "[CH2]OC + N[CH]C(=O)NCc1ccc(F)cc1", "bond_dissociation_enthalpy_kj_per_mol": 316.5}
{"bond": "C-H", "radicals_formed": "COC[C](N)C(=O)NCc1ccc(F)cc1 + [H]", "bond_dissociation_enthalpy_kj_per_mol": 343.1}
{"bond": "C-H", "radicals_formed": "COCC(N)C(=O)N[CH]c1ccc(F)cc1 + [H]", "bond_dissociation_enthalpy_kj_per_mol": 348.8}
{"bond": "C-C", "radicals_formed": "COC[CH]N + O=[C]NCc1ccc(F)cc1", "bond_dissociation_enthalpy_kj_per_mol": 348.8}
{"bond": "C-O", "radicals_formed": "[CH3] + NC(C[O])C(=O)NCc1ccc(F)cc1", "bond_dissociation_enthalpy_kj_per_mol": 349.4}
{"bond": "C-N", "radicals_formed": "COC[CH]C(=O)NCc1ccc(F)cc1 + [NH2]", "bond_dissociation_enthalpy_kj_per_mol": 352.0}
{"bond": "C-N", "radicals_formed": "COCC(N)C([NH])=O + [CH2]c1ccc(F)cc1", "bond_dissociation_enthalpy_kj_per_mol": 358.8}
{"bond": "C-O", "radicals_formed": "C[O] + [CH2]C(N)C(=O)NCc1ccc(F)cc1", "bond_dissociation_enthalpy_kj_per_mol": 364.5}
{"bond": "C-H", "radicals_formed": "CO[CH]C(N)C(=O)NCc1ccc(F)cc1 + [H]", "bond_dissociation_enthalpy_kj_per_mol": 398.9}
{"bond": "C-C", "radicals_formed": "[CH2]NC(=O)C(N)COC + Fc1cc[c]cc1", "bond_dissociation_enthalpy_kj_per_mol": 402.7}
{"bond": "C-H", "radicals_formed": "[CH2]OCC(N)C(=O)NCc1ccc(F)cc1 + [H]", "bond_dissociation_enthalpy_kj_per_mol": 404.0}
{"bond": "C-N", "radicals_formed": "COCC(N)[C]=O + [NH]Cc1ccc(F)cc1", "bond_dissociation_enthalpy_kj_per_mol": 413.9}
{"bond": "N-H", "radicals_formed": "COCC([NH])C(=O)NCc1ccc(F)cc1 + [H]", "bond_dissociation_enthalpy_kj_per_mol": 418.8}
{"bond": "N-H", "radicals_formed": "COCC(N)C(=O)[N]Cc1ccc(F)cc1 + [H]", "bond_dissociation_enthalpy_kj_per_mol": 463.8}
{"bond": "C-H", "radicals_formed": "COCC(N)C(=O)NCc1[c]cc(F)cc1 + [H]", "bond_dissociation_enthalpy_kj_per_mol": 471.7}
{"bond": "C-H", "radicals_formed": "COCC(N)C(=O)NCc1c[c]c(F)cc1 + [H]", "bond_dissociation_enthalpy_kj_per_mol": 481.4}
{"bond": "C-F", "radicals_formed": "COCC(N)C(=O)NCc1cc[c]cc1 + [F]", "bond_dissociation_enthalpy_kj_per_mol": 528.1}

CSc1ccc(C(N)=O)[nH]1:

{"bond": "C-S", "radicals_formed": "[CH3] + NC(=O)c1ccc([S])[nH]1", "bond_dissociation_enthalpy_kj_per_mol": 250.3}
{"bond": "N-H", "radicals_formed": "CSC1=CC=C(C(N)=O)[N]1 + [H]", "bond_dissociation_enthalpy_kj_per_mol": 361.6}
{"bond": "C-S", "radicals_formed": "C[S] + NC(=O)c1cc[c][nH]1", "bond_dissociation_enthalpy_kj_per_mol": 391.8}
{"bond": "C-H", "radicals_formed": "[CH2]Sc1ccc(C(N)=O)[nH]1 + [H]", "bond_dissociation_enthalpy_kj_per_mol": 397.3}
{"bond": "C-N", "radicals_formed": "CSc1ccc([C]=O)[nH]1 + [NH2]", "bond_dissociation_enthalpy_kj_per_mol": 417.1}
{"bond": "N-H", "radicals_formed": "CSc1ccc(C([NH])=O)[nH]1 + [H]", "bond_dissociation_enthalpy_kj_per_mol": 463.9}
{"bond": "C-C", "radicals_formed": "CSc1cc[c][nH]1 + N[C]=O", "bond_dissociation_enthalpy_kj_per_mol": 466.6}
{"bond": "C-H", "radicals_formed": "CSc1c[c]c(C(N)=O)[nH]1 + [H]", "bond_dissociation_enthalpy_kj_per_mol": 495.1}
{"bond": "C-H", "radicals_formed": "CSc1[c]cc(C(N)=O)[nH]1 + [H]", "bond_dissociation_enthalpy_kj_per_mol": 501.5}

CC(CC(F)(F)F)P(=O)(O)O:

{"bond": "C-C", "radicals_formed": "[CH3] + O=P(O)(O)[CH]CC(F)(F)F", "bond_dissociation_enthalpy_kj_per_mol": 370.4}
{"bond": "C-P", "radicals_formed": "C[CH]CC(F)(F)F + O=[P](O)O", "bond_dissociation_enthalpy_kj_per_mol": 370.6}
{"bond": "C-C", "radicals_formed": "C[CH]P(=O)(O)O + [CH2]C(F)(F)F", "bond_dissociation_enthalpy_kj_per_mol": 373.1}
{"bond": "C-H", "radicals_formed": "C[C](CC(F)(F)F)P(=O)(O)O + [H]", "bond_dissociation_enthalpy_kj_per_mol": 399.1}
{"bond": "C-C", "radicals_formed": "[CH2]C(C)P(=O)(O)O + F[C](F)F", "bond_dissociation_enthalpy_kj_per_mol": 415.8}
{"bond": "C-H", "radicals_formed": "[CH2]C(CC(F)(F)F)P(=O)(O)O + [H]", "bond_dissociation_enthalpy_kj_per_mol": 424.3}
{"bond": "C-H", "radicals_formed": "CC([CH]C(F)(F)F)P(=O)(O)O + [H]", "bond_dissociation_enthalpy_kj_per_mol": 424.5}
{"bond": "O-H", "radicals_formed": "CC(CC(F)(F)F)P([O])(=O)O + [H]", "bond_dissociation_enthalpy_kj_per_mol": 482.0}
{"bond": "O-P", "radicals_formed": "CC(CC(F)(F)F)[P](=O)O + [OH]", "bond_dissociation_enthalpy_kj_per_mol": 507.2}
{"bond": "C-F", "radicals_formed": "CC(C[C](F)F)P(=O)(O)O + [F]", "bond_dissociation_enthalpy_kj_per_mol": 532.1}

CC(=O)NC1CCC(Cl)C1:

{"bond": "C-Cl", "radicals_formed": "CC(=O)NC1C[CH]CC1 + [Cl]", "bond_dissociation_enthalpy_kj_per_mol": 348.7}
{"bond": "C-C", "radicals_formed": "[CH3] + O=[C]NC1CCC(Cl)C1", "bond_dissociation_enthalpy_kj_per_mol": 369.1}
{"bond": "C-H", "radicals_formed": "CC(=O)N[C]1CCC(Cl)C1 + [H]", "bond_dissociation_enthalpy_kj_per_mol": 390.9}
{"bond": "C-N", "radicals_formed": "CC([NH])=O + ClC1C[CH]CC1", "bond_dissociation_enthalpy_kj_per_mol": 392.7}
{"bond": "C-H", "radicals_formed": "CC(=O)NC1C[CH]C(Cl)C1 + [H]", "bond_dissociation_enthalpy_kj_per_mol": 399.1}
{"bond": "C-H", "radicals_formed": "CC(=O)NC1CC[C](Cl)C1 + [H]", "bond_dissociation_enthalpy_kj_per_mol": 401.4}
{"bond": "C-H", "radicals_formed": "CC(=O)NC1[CH]C(Cl)CC1 + [H]", "bond_dissociation_enthalpy_kj_per_mol": 403.7}
{"bond": "C-N", "radicals_formed": "C[C]=O + [NH]C1CCC(Cl)C1", "bond_dissociation_enthalpy_kj_per_mol": 404.4}
{"bond": "C-H", "radicals_formed": "CC(=O)NC1[CH]CC(Cl)C1 + [H]", "bond_dissociation_enthalpy_kj_per_mol": 410.5}
{"bond": "C-H", "radicals_formed": "[CH2]C(=O)NC1CCC(Cl)C1 + [H]", "bond_dissociation_enthalpy_kj_per_mol": 411.6}
{"bond": "N-H", "radicals_formed": "CC(=O)[N]C1CCC(Cl)C1 + [H]", "bond_dissociation_enthalpy_kj_per_mol": 449.0}